Conformers, computed (isolated molecules, atoms numbered as in the SMILES, hydrogens last, from a machine-learned potential, ±0.1 kcal/mol)

CC(C)/C=C\c1cccc(CF)c1

| conformer | shape | energy above the lowest (kcal/mol) |
| --- | --- | --- |
| 1 | C1-C2-C4-C5 -110°; C4-C5-C6-C7 -142°; C9-C10-C11-F12 -178° | 0.00 |
| 2 | C1-C2-C4-C5 -126°; C4-C5-C6-C7 -44°; C9-C10-C11-F12 -148° | 0.14 |
| 3 | C1-C2-C4-C5 -110°; C4-C5-C6-C7 41°; C9-C10-C11-F12 179° | 0.17 |
| 4 | C1-C2-C4-C5 28°; C4-C5-C6-C7 -115°; C9-C10-C11-F12 2° | 4.01 |
| 5 | C1-C2-C4-C5 28°; C4-C5-C6-C7 74°; C9-C10-C11-F12 178° | 4.14 |

CC(C)/C=C/c1cccc([Si](C)(C)C)c1

| conformer | shape | energy above the lowest (kcal/mol) |
| --- | --- | --- |
| 1 | C1-C2-C4-C5 -119°; C4-C5-C6-C7 166°; C9-C10-Si11-C12 178° | 0.00 |
| 2 | C1-C2-C4-C5 -119°; C4-C5-C6-C7 12°; C9-C10-Si11-C12 -177° | 0.02 |
| 3 | C1-C2-C4-C5 -119°; C4-C5-C6-C7 -162°; C9-C10-Si11-C12 7° | 0.08 |
| 4 | C1-C2-C4-C5 2°; C4-C5-C6-C7 14°; C9-C10-Si11-C12 1° | 0.36 |
| 5 | C1-C2-C4-C5 1°; C4-C5-C6-C7 -17°; C9-C10-Si11-C12 -142° | 0.47 |

CC(C)c1cccc(/C=C\B(O)O)c1

| conformer | shape | energy above the lowest (kcal/mol) |
| --- | --- | --- |
| 1 | C1-C2-C4-C5 -114°; C7-C8-C9-C10 135°; C9-C10-B11-O12 170°; C10-B11-O12-H27 178°; C10-B11-O13-H28 4° | 0.00 |
| 2 | C1-C2-C4-C5 -23°; C7-C8-C9-C10 -132°; C9-C10-B11-O12 -173°; C10-B11-O12-H27 -178°; C10-B11-O13-H28 -4° | 0.38 |
| 3 | C1-C2-C4-C5 -62°; C7-C8-C9-C10 48°; C9-C10-B11-O12 -173°; C10-B11-O12-H27 -178°; C10-B11-O13-H28 -4° | 0.46 |

CC(C)c1cccc(/C=C\C(F)(F)F)c1

| conformer | shape | energy above the lowest (kcal/mol) |
| --- | --- | --- |
| 1 | C1-C2-C4-C5 -124°; C7-C8-C9-C10 147°; C9-C10-C11-F12 -157° | 0.00 |
| 2 | C1-C2-C4-C5 67°; C7-C8-C9-C10 -147°; C9-C10-C11-F12 -85° | 0.26 |
| 3 | C1-C2-C4-C5 -63°; C7-C8-C9-C10 35°; C9-C10-C11-F12 157° | 0.42 |
| 4 | C1-C2-C4-C5 -114°; C7-C8-C9-C10 36°; C9-C10-C11-F12 156° | 0.45 |

CC(C)c1cccc(/C=C\[C@H]2CO2)c1

| conformer | shape | energy above the lowest (kcal/mol) |
| --- | --- | --- |
| 1 | C1-C2-C4-C5 120°; C7-C8-C9-C10 -144°; C9-C10-C11-C12 -178° | 0.00 |
| 2 | C1-C2-C4-C5 -64°; C7-C8-C9-C10 -38°; C9-C10-C11-C12 138° | 0.06 |
| 3 | C1-C2-C4-C5 129°; C7-C8-C9-C10 -142°; C9-C10-C11-C12 177° | 0.07 |
| 4 | C1-C2-C4-C5 -63°; C7-C8-C9-C10 -145°; C9-C10-C11-C12 178° | 0.40 |
| 5 | C1-C2-C4-C5 -59°; C7-C8-C9-C10 37°; C9-C10-C11-C12 176° | 0.56 |

CC(C)c1cccc(/C=C/CF)c1

| conformer | shape | energy above the lowest (kcal/mol) |
| --- | --- | --- |
| 1 | C1-C2-C4-C5 -60°; C7-C8-C9-C10 -170°; C9-C10-C11-F12 -121° | 0.00 |
| 2 | C1-C2-C4-C5 115°; C7-C8-C9-C10 -11°; C9-C10-C11-F12 122° | 0.03 |
| 3 | C1-C2-C4-C5 -62°; C7-C8-C9-C10 10°; C9-C10-C11-F12 -121° | 0.06 |
| 4 | C1-C2-C4-C5 123°; C7-C8-C9-C10 -168°; C9-C10-C11-F12 -121° | 0.06 |